# Bond strengths, calculated (gas phase, 298.15 K, some bonds left out, ±1.9 kJ/mol)

## C=CCC1CN1

bond  radicals formed      bond dissociation enthalpy (kJ/mol)
C-C   [CH2]C=C + [CH]1CN1  343
C-H   C=C[CH]C1CN1 + [H]   356
N-H   C=CCC1C[N]1 + [H]    396
C-C   [CH]=C + [CH2]C1CN1  409
C-H   C=CC[C]1CN1 + [H]    435
C-H   C=CCC1[CH]N1 + [H]   439
C-H   C=[C]CC1CN1 + [H]    453
C-H   [CH]=CCC1CN1 + [H]   464

## O=CNC(=S)NCCO

bond  radicals formed           bond dissociation enthalpy (kJ/mol)
C-C   [CH2]NC(=S)NC=O + [CH2]O  333
C-N   [NH]C(=S)NC=O + [CH2]CO   353
C-N   [CH]=O + [NH]C(=S)NCCO    381
C-H   O=CNC(=S)N[CH]CO + [H]    387
C-O   [CH2]CNC(=S)NC=O + [OH]   399
C-H   O=[C]NC(=S)NCCO + [H]     399
C-H   O=CNC(=S)NC[CH]O + [H]    403
C-N   O=CN[C]=S + [NH]CCO       404
C-N   [NH]C=O + OCCN[C]=S       421
N-H   O=C[N]C(=S)NCCO + [H]     429
N-H   O=CNC(=S)[N]CCO + [H]     432
O-H   [O]CCNC(=S)NC=O + [H]     439

## COOCC(=O)CO

bond  radicals formed        bond dissociation enthalpy (kJ/mol)
O-O   C[O] + [O]CC(=O)CO     164
C-O   CO[O] + [CH2]C(=O)CO   256
C-O   [CH3] + [O]OCC(=O)CO   291
C-H   COOCC(=O)[CH]O + [H]   336
C-C   COOC[C]=O + [CH2]O     345
C-O   [CH2]C(=O)COOC + [OH]  373
O-H   COOCC(=O)C[O] + [H]    455

## O=CN1CCC(S)CC1

bond  radicals formed          bond dissociation enthalpy (kJ/mol)
C-S   O=CN1CC[CH]CC1 + [SH]    312
S-H   O=CN1CCC([S])CC1 + [H]   368
C-H   O=CN1CC[C](S)CC1 + [H]   391
C-H   O=CN1[CH]CC(S)CC1 + [H]  394
C-H   O=[C]N1CCC(S)CC1 + [H]   395
C-N   [CH]=O + SC1CC[N]CC1     397
C-H   O=CN1C[CH]C(S)CC1 + [H]  423

## CC(C)(C)C[SiH2]N

bond  radicals formed             bond dissociation enthalpy (kJ/mol)
C-C   C[C](C)C + [CH2][SiH2]N     345
C-C   [CH3] + C[C](C)C[SiH2]N     354
C-Si  [CH2]C(C)(C)C + N[SiH2]     360
Si-H  CC(C)(C)C[SiH]N + [H]       382
C-H   CC(C)(C)[CH][SiH2]N + [H]   407
C-H   [CH2]C(C)(C)C[SiH2]N + [H]  428
N-Si  CC(C)(C)C[SiH2] + [NH2]     439
N-H   CC(C)(C)C[SiH2][NH] + [H]   460

## C#CCCC(O)CF

bond  radicals formed         bond dissociation enthalpy (kJ/mol)
C-C   C#C[CH2] + [CH2]C(O)CF  335
C-C   C#CC[CH2] + O[CH]CF     369
C-C   C#CCC[CH]O + [CH2]F     372
C-H   C#C[CH]CC(O)CF + [H]    375
C-H   C#CCC[C](O)CF + [H]     395
C-O   C#CCC[CH]CF + [OH]      408
C-H   C#CCCC(O)[CH]F + [H]    425
C-H   C#CC[CH]C(O)CF + [H]    427
O-H   C#CCCC([O])CF + [H]     453
C-F   C#CCCC([CH2])O + [F]    476
C-C   [C]#C + [CH2]CC(O)CF    526
C-H   [C]#CCCC(O)CF + [H]     557